## Conformers (calculated, isolated molecules, atoms numbered as in the SMILES, hydrogens last, ±0.4 kJ/mol)

### COC(=O)c1nnc(Oc2c[nH]nn2)c(S(N)(=O)=O)n1

| conformer | shape | energy above the lowest (kJ/mol) |
| --- | --- | --- |
| 1 | C1-O2-C3-O4 1°; O2-C3-C5-N6 6°; N7-C8-O9-C10 0°; C8-O9-C10-C11 0°; C8-C15-S16-N17 -179° | 0.00 |
| 2 | C1-O2-C3-O4 0°; O2-C3-C5-N6 -5°; N7-C8-O9-C10 9°; C8-O9-C10-C11 -110°; C8-C15-S16-N17 -179° | 2.33 |
| 3 | C1-O2-C3-O4 0°; O2-C3-C5-N6 170°; N7-C8-O9-C10 8°; C8-O9-C10-C11 -17°; C8-C15-S16-N17 55° | 3.72 |
| 4 | C1-O2-C3-O4 1°; O2-C3-C5-N6 28°; N7-C8-O9-C10 123°; C8-O9-C10-C11 175°; C8-C15-S16-N17 109° | 4.28 |
| 5 | C1-O2-C3-O4 1°; O2-C3-C5-N6 8°; N7-C8-O9-C10 -6°; C8-O9-C10-C11 14°; C8-C15-S16-N17 -55° | 4.28 |

### COC(=O)c1nnc(Oc2cnncn2)c(NO)c1OC

| conformer | shape | energy above the lowest (kJ/mol) |
| --- | --- | --- |
| 1 | C1-O2-C3-O4 2°; O2-C3-C5-N6 45°; N7-C8-O9-C10 -79°; C8-O9-C10-C11 174°; C8-C16-N17-O18 -44° | 0.00 |
| 2 | C1-O2-C3-O4 4°; O2-C3-C5-N6 46°; N7-C8-O9-C10 22°; C8-O9-C10-C11 41°; C8-C16-N17-O18 -60° | 4.94 |
| 3 | C1-O2-C3-O4 2°; O2-C3-C5-N6 44°; N7-C8-O9-C10 18°; C8-O9-C10-C11 41°; C8-C16-N17-O18 -56° | 5.15 |
| 4 | C1-O2-C3-O4 2°; O2-C3-C5-N6 48°; N7-C8-O9-C10 -117°; C8-O9-C10-C11 50°; C8-C16-N17-O18 63°; hydrogen bond O18-H···N15 2.14 Å | 7.36 |

### COC(=O)c1nnc(S(C)(=O)=O)cc1NC(=O)c1cc[nH]c1

| conformer | shape | energy above the lowest (kJ/mol) |
| --- | --- | --- |
| 1 | C1-O2-C3-O4 0°; O2-C3-C5-N6 1°; N7-C8-S9-C10 -6°; C13-C14-N15-C16 0°; C14-N15-C16-O17 0°; hydrogen bond N15-H···O4 1.83 Å | 0.00 |
| 2 | C1-O2-C3-O4 0°; O2-C3-C5-N6 4°; N7-C8-S9-C10 -40°; C13-C14-N15-C16 0°; C14-N15-C16-O17 -2°; hydrogen bond N15-H···O4 1.82 Å | 1.47 |
| 3 | C1-O2-C3-O4 0°; O2-C3-C5-N6 1°; N7-C8-S9-C10 44°; C13-C14-N15-C16 2°; C14-N15-C16-O17 1°; hydrogen bond N15-H···O4 1.82 Å | 1.49 |
| 4 | C1-O2-C3-O4 0°; O2-C3-C5-N6 1°; N7-C8-S9-C10 -177°; C13-C14-N15-C16 0°; C14-N15-C16-O17 -1°; hydrogen bond N15-H···O4 1.82 Å | 17.36 |
| 5 | C1-O2-C3-O4 1°; O2-C3-C5-N6 151°; N7-C8-S9-C10 34°; C13-C14-N15-C16 4°; C14-N15-C16-O17 3° | 21.21 |

### COC(=O)c1nnc2c(n1)CCCCC2

| conformer | shape | energy above the lowest (kJ/mol) |
| --- | --- | --- |
| 1 | C1-O2-C3-O4 0°; O2-C3-C5-N6 7° | 0.00 |
| 2 | C1-O2-C3-O4 0°; O2-C3-C5-N6 180° | 2.48 |
| 3 | C1-O2-C3-O4 0°; O2-C3-C5-N6 -1° | 12.25 |
| 4 | C1-O2-C3-O4 1°; O2-C3-C5-N6 17° | 13.83 |

### COC(=O)c1nnc2c(n1)CCOCC2

| conformer | shape | energy above the lowest (kJ/mol) |
| --- | --- | --- |
| 1 | C1-O2-C3-O4 0°; O2-C3-C5-N6 -1° | 0.00 |
| 2 | C1-O2-C3-O4 0°; O2-C3-C5-N6 -179° | 2.48 |
| 3 | C1-O2-C3-O4 0°; O2-C3-C5-N6 -3° | 14.64 |
| 4 | C1-O2-C3-O4 0°; O2-C3-C5-N6 -178° | 17.00 |

### COC(=O)c1nncc2c1[C@@H](C(C)(C)C#N)[C@@]2(O)C(N)=O

| conformer | shape | energy above the lowest (kJ/mol) |
| --- | --- | --- |
| 1 | C1-O2-C3-O4 0°; O2-C3-C5-N6 21°; C10-C11-C12-C13 -94°; C11-C17-O18-H33 131°; C11-C17-C19-N20 55°; hydrogen bond O18-H···O21 1.89 Å | 0.00 |
| 2 | C1-O2-C3-O4 0°; O2-C3-C5-N6 -134°; C10-C11-C12-C13 -80°; C11-C17-O18-H33 123°; C11-C17-C19-N20 69°; hydrogen bond O18-H···O21 1.91 Å | 13.77 |
| 3 | C1-O2-C3-O4 1°; O2-C3-C5-N6 18°; C10-C11-C12-C13 21°; C11-C17-O18-H33 -52°; C11-C17-C19-N20 -129° | 14.34 |
| 4 | C1-O2-C3-O4 2°; O2-C3-C5-N6 -72°; C10-C11-C12-C13 173°; C11-C17-O18-H33 109°; C11-C17-C19-N20 81°; hydrogen bond O18-H···O21 2.03 Å | 16.10 |